Relaxed molecules: calculated positions (Å); atoms in the order of the SMILES, hydrogens last

{"atoms": ["C", "O", "C", "C", "C", "O", "C", "O", "C", "C", "C", "C", "C", "C", "C", "H", "H", "H", "H", "H", "H", "H", "H", "H", "H", "H", "H", "H", "H"],
 "positions": [[1.753, 3.125, -0.919], [1.995, 2.037, -0.055], [1.034, 1.02, -0.224], [1.377, -0.102, 0.736], [2.725, -0.726, 0.402], [2.446, -1.728, -0.594], [1.149, -2.108, -0.527], [0.693, -2.954, -1.241], [0.451, -1.317, 0.572], [-1.008, -1.017, 0.361], [-1.784, -0.688, 1.473], [-3.118, -0.33, 1.329], [-3.696, -0.3, 0.065], [-2.932, -0.633, -1.047], [-1.595, -0.991, -0.903], [0.772, 3.568, -0.727], [1.8, 2.815, -1.966], [2.524, 3.866, -0.729], [1.042, 0.656, -1.261], [0.029, 1.405, -0.019], [1.364, 0.291, 1.753], [3.428, -0.019, -0.026], [3.171, -1.217, 1.268], [0.553, -1.935, 1.472], [-1.338, -0.714, 2.46], [-3.705, -0.079, 2.202], [-4.735, -0.026, -0.051], [-3.379, -0.625, -2.031], [-1.02, -1.275, -1.772]]}

Bonds of each atom but hydrogen, with their lengths:
C1: O2 1.410, H16 1.093, H17 1.093, H18 1.086
O2: C1 1.410, C3 1.409
C3: O2 1.409, C4 1.516, H19 1.099, H20 1.096
C4: C3 1.516, C5 1.523, C9 1.536, H21 1.090
C5: C4 1.523, O6 1.440, H22 1.085, H23 1.091
O6: C5 1.440, C7 1.353
C7: O6 1.353, O8 1.197, C9 1.523
O8: C7 1.197
C9: C4 1.536, C7 1.523, C10 1.504, H24 1.097
C10: C9 1.504, C11 1.395, C15 1.394
C11: C10 1.395, C12 1.389, H25 1.083
C12: C11 1.389, C13 1.390, H26 1.082
C13: C12 1.390, C14 1.390, H27 1.081
C14: C13 1.390, C15 1.392, H28 1.081
C15: C10 1.394, C14 1.392, H29 1.080

Double bond: C7=O8
Aromatic bonds: C10:C11, C10:C15, C11:C12, C12:C13, C13:C14, C14:C15

SMILES: COC[C@@H]1COC(=O)[C@@H]1c1ccccc1

{"atoms": ["C", "C", "O", "N", "C", "O", "C", "C", "C", "O", "C", "C", "O", "H", "H", "H", "H", "H", "H", "H", "H", "H", "H", "H", "H", "H"],
 "positions": [[-3.433, 3.045, 1.635], [-2.236, 2.262, 2.099], [-1.969, 2.111, 3.282], [-1.436, 1.738, 1.128], [-0.323, 0.899, 1.535], [-0.747, -0.241, 2.23], [0.452, 0.502, 0.323], [0.699, -0.762, -0.019], [1.47, -1.075, -1.25], [1.952, -0.201, -1.948], [1.62, -2.537, -1.594], [2.348, -2.756, -2.906], [3.68, -2.291, -2.856], [-4.31, 2.689, 2.169], [-3.282, 4.09, 1.898], [-3.599, 2.97, 0.563], [-1.792, 1.656, 0.191], [0.303, 1.515, 2.187], [-1.155, 0.091, 3.039], [0.828, 1.306, -0.3], [0.336, -1.576, 0.591], [2.157, -3.022, -0.774], [0.622, -2.985, -1.617], [1.796, -2.27, -3.716], [2.398, -3.82, -3.126], [3.622, -1.335, -2.764]]}

Bonds of each atom but hydrogen, with their lengths:
C1: C2 1.504, H14 1.087, H15 1.088, H16 1.087
C2: C1 1.504, O3 1.222, N4 1.363
O3: C2 1.222
N4: C2 1.363, C5 1.452, H17 1.006
C5: N4 1.452, O6 1.401, C7 1.492, H18 1.094
O6: C5 1.401, H19 0.965
C7: C5 1.492, C8 1.333, H20 1.084
C8: C7 1.333, C9 1.486, H21 1.080
C9: C8 1.486, O10 1.218, C11 1.509
O10: C9 1.218
C11: C9 1.509, C12 1.516, H22 1.094, H23 1.094
C12: C11 1.516, O13 1.412, H24 1.094, H25 1.088
O13: C12 1.412, H26 0.962

Double bonds: C2=O3, C7=C8, C9=O10

SMILES: CC(=O)N[C@@H](O)/C=C/C(=O)CCO

{"atoms": ["O", "N", "O", "C", "O", "C", "C", "C", "C", "C", "C", "F", "C", "C", "H", "H", "H", "H", "H", "H", "H", "H"],
 "positions": [[-0.843, -2.287, -2.65], [-2.014, -1.979, -2.715], [-2.838, -2.392, -3.514], [-2.567, -0.987, -1.7], [-1.59, -0.468, -0.894], [-1.176, -1.293, 0.127], [-0.172, -0.991, 0.952], [0.708, 0.176, 0.976], [0.664, 1.213, 0.033], [1.535, 2.29, 0.122], [2.451, 2.329, 1.158], [3.293, 3.372, 1.243], [2.531, 1.327, 2.106], [1.655, 0.256, 2.004], [-3.334, -1.545, -1.163], [-3.006, -0.193, -2.293], [-1.734, -2.215, 0.229], [0.009, -1.735, 1.716], [-0.049, 1.175, -0.773], [1.511, 3.094, -0.598], [3.261, 1.391, 2.898], [1.704, -0.539, 2.738]]}

Bonds of each atom but hydrogen, with their lengths:
O1: N2 1.213
N2: O1 1.213, O3 1.220, C4 1.523
O3: N2 1.220
C4: N2 1.523, O5 1.369, H15 1.090, H16 1.084
O5: C4 1.369, C6 1.376
C6: O5 1.376, C7 1.334, H17 1.083
C7: C6 1.334, C8 1.462, H18 1.082
C8: C7 1.462, C9 1.402, C14 1.400
C9: C8 1.402, C10 1.388, H19 1.077
C10: C9 1.388, C11 1.383, H20 1.080
C11: C10 1.383, F12 1.343, C13 1.382
F12: C11 1.343
C13: C11 1.382, C14 1.387, H21 1.079
C14: C8 1.400, C13 1.387, H22 1.083

Double bonds: O1=N2, C6=C7
Aromatic bonds: C8:C9, C8:C14, C9:C10, C10:C11, C11:C13, C13:C14

SMILES: O=[N+]([O-])CO/C=C\c1ccc(F)cc1